## Conformers, computed (gas phase, atoms numbered as in the SMILES, hydrogens last, machine-learned potential, ±0.4 kJ/mol)

### COC(=O)[C@H]1C(=O)N[C@@H]1Oc1ccccc1

| conformer | shape | relative energy (kJ/mol) |
| --- | --- | --- |
| 1 | C1-O2-C3-O4 2°; O2-C3-C5-C6 90°; N8-C9-O10-C11 180°; C9-O10-C11-C12 -178° | 0.0 |
| 2 | C1-O2-C3-O4 3°; O2-C3-C5-C6 94°; N8-C9-O10-C11 -179°; C9-O10-C11-C12 1° | 0.0 |
| 3 | C1-O2-C3-O4 2°; O2-C3-C5-C6 98°; N8-C9-O10-C11 76°; C9-O10-C11-C12 -179° | 1.8 |
| 4 | C1-O2-C3-O4 3°; O2-C3-C5-C6 99°; N8-C9-O10-C11 77°; C9-O10-C11-C12 70° | 7.7 |

### COC(=O)[C@H]1C(=O)N[C@@H]1S

| conformer | shape | relative energy (kJ/mol) |
| --- | --- | --- |
| 1 | C1-O2-C3-O4 3°; O2-C3-C5-C6 99°; N8-C9-S10-H17 -54° | 0.0 |
| 2 | C1-O2-C3-O4 2°; O2-C3-C5-C6 98°; N8-C9-S10-H17 89° | 3.4 |
| 3 | C1-O2-C3-O4 3°; O2-C3-C5-C6 97°; N8-C9-S10-H17 163° | 4.4 |
| 4 | C1-O2-C3-O4 -2°; O2-C3-C5-C6 -63°; N8-C9-S10-H17 -56° | 5.2 |

### COC(=O)[C@H]1C(=O)N[C@H]1c1ccc(N)cc1

| conformer | shape | relative energy (kJ/mol) |
| --- | --- | --- |
| 1 | C1-O2-C3-O4 3°; O2-C3-C5-C6 -18°; N8-C9-C10-C11 -161°; C12-C13-N14-H25 -157° | 0.0 |
| 2 | C1-O2-C3-O4 4°; O2-C3-C5-C6 -18°; N8-C9-C10-C11 -165°; C12-C13-N14-H25 156° | 0.1 |
| 3 | C1-O2-C3-O4 -4°; O2-C3-C5-C6 174°; N8-C9-C10-C11 -154°; C12-C13-N14-H25 26° | 0.4 |

### COC(=O)[C@H]1C(=O)N[C@@H]1c1ccc(N)cc1

| conformer | shape | relative energy (kJ/mol) |
| --- | --- | --- |
| 1 | C1-O2-C3-O4 2°; O2-C3-C5-C6 100°; N8-C9-C10-C11 150°; C12-C13-N14-H25 -26° | 0.0 |
| 2 | C1-O2-C3-O4 -2°; O2-C3-C5-C6 -53°; N8-C9-C10-C11 -34°; C12-C13-N14-H25 -157° | 4.6 |
| 3 | C1-O2-C3-O4 -2°; O2-C3-C5-C6 -57°; N8-C9-C10-C11 146°; C12-C13-N14-H25 -26° | 4.9 |